## Deprotonation enthalpies, calculated (isolated molecules, 298.15 K, ±0.6 kcal/mol)

### O=CCCOc1cnc2ccccc2c1

ion formed: atom, deprotonation enthalpy (kcal/mol)
O=C[CH-]COc1cnc2ccccc2c1: C, 342.7

### O=CCN1CCC(NO)C1OC(F)(F)F

O=C[CH-]N1CCC(NO)C1OC(F)(F)F: C, 343.5
O=CCN1CCC(N[O-])C1OC(F)(F)F: O, 365.3
O=CCN1CCC([N-]O)C1OC(F)(F)F: N, 372.1